Geometry (calculated, isolated molecules, Å, at the energy minimum)

C=C/C=C(\C(=O)C=C)c1ccc(C(F)(F)F)cc1, C14H11F3O

29
C=C/C=C(\C(=O)C=C)c1ccc(C(F)(F)F)cc1
C -0.7036 -0.6257 -2.1442
C 1.4991 0.3873 -1.5911
C 3.8263 0.5397 -0.8240
H -1.1275 -1.6115 -5.3937
C -0.3758 1.3939 2.2086
C 0.0405 1.2212 0.8974
C -1.3361 -1.4278 -4.3504
C 0.1238 -0.0793 -1.2254
H 4.0469 1.1271 -1.7046
F -0.5463 0.3002 5.1012
C -1.5485 0.5869 4.2564
C -1.4705 -0.7538 2.1385
H -1.2934 -1.8328 0.2988
H -2.0519 -1.5221 2.6261
H 2.3375 -0.4842 0.2654
C 2.5850 0.0993 -0.6109
C -1.0498 -0.9209 0.8258
H -1.6878 -0.9355 -1.8059
F -2.5749 -0.2014 4.5884
H 0.6177 1.9987 0.4151
F -1.9146 1.8489 4.5097
C -0.2979 0.0660 0.1835
C -0.4230 -0.8668 -3.5453
O 1.7296 0.9500 -2.6459
H 0.5407 -0.5726 -3.9332
H -2.3133 -1.7087 -3.9795
C -1.1356 0.4058 2.8267
H 4.6266 0.3213 -0.1331
H -0.1230 2.2966 2.7458

Rotational constants (GHz): 0.775, 0.195, 0.167

NCc1ccnnc1, C5H7N3

15
NCc1ccnnc1
C -0.1334 0.7008 1.4961
H -0.9140 0.5069 -2.3175
C 0.4614 1.0951 -0.9258
C -0.3220 -1.9046 1.2409
H -0.0843 1.7671 1.6804
N 0.0916 0.5068 -2.2068
C 0.0986 0.1872 0.2173
N -0.5240 -1.3585 2.4367
H 0.4730 1.0524 -2.9664
H 1.5444 1.2320 -0.9239
N -0.4290 -0.0339 2.5627
H 0.1446 -1.6684 -0.8595
C -0.0075 -1.1816 0.0922
H -0.4193 -2.9811 1.2131
H 0.0201 2.0800 -0.7395

Rotational constants (GHz): 5.257, 1.496, 1.194

CS(=O)(=O)c1cc(Br)cc(C(=O)O)n1, C7H6BrNO4S

20
CS(=O)(=O)c1cc(Br)cc(C(=O)O)n1
O 2.7839 1.3031 -1.0444
H 2.4739 -1.4686 -0.9652
C 1.9767 -1.0459 -1.8335
H -2.0666 -1.2163 -1.2552
C 0.8144 1.2057 1.0559
H 2.6448 -1.0404 -2.6921
C -2.7328 -1.0232 0.4775
O 0.8662 1.1654 -2.6242
C -0.1059 1.1283 2.0972
C -1.4790 -0.2220 0.7101
Br 0.2450 2.0012 3.7183
H 1.7421 1.7510 1.1365
O -2.8454 -1.5128 -0.7568
O -3.5516 -1.1997 1.3352
C 0.4902 0.5448 -0.1181
H -2.0163 0.3086 2.7142
N -0.6226 -0.1576 -0.3084
C -1.2753 0.4030 1.9356
H 1.0559 -1.5712 -2.0672
S 1.6022 0.6463 -1.5155

Rotational constants (GHz): 0.504, 0.329, 0.208

COc1ccc([C@@H]2N[C@@H]2P(C)C)cc1, C11H16NOP

30
COc1ccc([C@@H]2N[C@@H]2P(C)C)cc1
H -0.5632 2.5303 -0.0110
C -1.0756 -0.2698 -1.6885
H 1.4288 0.3531 -2.5590
O -3.4143 -2.4020 0.0526
H -0.9636 -2.8755 1.1499
H -3.1899 -0.6749 -1.7713
C 2.8533 2.5850 1.5975
C 0.1588 -1.5061 -0.0506
H 3.6982 1.9203 1.7741
C 1.3710 0.1583 -1.4938
H 2.5192 2.0003 -1.1809
C 2.0410 1.1860 -0.6400
H 1.0976 -1.7349 0.4324
H 0.7871 3.6794 -0.1340
C -1.0110 -2.1473 0.3552
C 0.2906 2.9562 0.5157
H -4.4433 -3.6643 1.2229
N 2.6260 -0.1594 -0.8134
C -2.2167 -1.8390 -0.2665
H -0.0805 3.4732 1.3999
C -2.2450 -0.8966 -1.2963
H 3.1442 3.3482 0.8734
H -2.7934 -4.2120 0.8556
H -3.0575 -2.9035 2.0340
C 0.1422 -0.5624 -1.0677
H 3.3957 -0.1180 -1.4700
H 2.6057 3.0711 2.5408
H -1.1070 0.4590 -2.4894
P 1.4143 1.5933 1.0256
C -3.4128 -3.3481 1.1026

Rotational constants (GHz): 1.207, 0.308, 0.294

COc1ccc([C@@H]2N[C@H]2P(C)C)cc1, C11H16NOP

30
COc1ccc([C@@H]2N[C@H]2P(C)C)cc1
H 2.6086 -2.0159 -1.3322
C 0.9419 -1.2828 -0.2087
H -2.0706 2.9571 0.7680
H -2.4856 2.6219 -0.9255
C 2.7609 0.3573 1.0931
N -1.8323 -1.3905 0.6374
C 3.2024 -0.5078 0.0914
C -1.9820 -0.0180 0.1157
C 5.0142 -1.3719 -1.1561
H 4.5619 -1.1681 -2.1283
H 1.0873 1.0672 2.2130
H -5.4415 1.1875 -0.7309
H -3.6900 3.3237 0.1711
H -1.6270 0.0847 -0.9066
H -2.5610 -1.5672 1.3225
C -0.9478 -0.3380 1.1422
H 4.8172 -2.4086 -0.8765
C 2.2899 -1.3319 -0.5611
H -1.1511 0.0334 2.1410
H -4.0580 0.7587 -1.7568
C -4.5444 0.5728 -0.7983
P -3.4341 0.9541 0.6139
C 1.4191 0.3952 1.4310
H -4.8469 -0.4725 -0.7510
H 0.2319 -1.9348 -0.6991
H 3.4849 0.9838 1.5942
C -2.8609 2.6205 0.0988
H 6.0851 -1.2101 -1.2148
C 0.4900 -0.4221 0.7831
O 4.5379 -0.4780 -0.1706

Rotational constants (GHz): 1.700, 0.232, 0.224

N#Cc1ccc(-c2nccc(CCO)n2)cc1, C13H11N3O

28
N#Cc1ccc(-c2nccc(CCO)n2)cc1
C 0.7466 -3.0024 -0.8436
H 1.1476 -3.8769 -1.3339
H -0.4840 -4.0744 0.5583
C -0.2719 -0.8523 0.3659
C -2.1940 1.3024 2.7847
C -0.8474 0.3450 1.0242
H 3.1146 -1.6643 -1.9505
N 0.6058 -0.6469 -0.6256
C -1.1437 2.7387 1.1434
N -2.9655 4.6553 3.4443
N -0.6735 -2.0431 0.8126
H -0.9568 3.7290 0.7553
C -1.6499 0.1938 2.1574
H 2.7016 -0.0504 -3.8157
C 2.1096 -1.4928 -2.3449
C 2.0545 -0.0955 -2.9423
H -2.8123 1.1890 3.6629
C 1.1180 -1.7183 -1.2370
C -0.1553 -3.1079 0.1987
C -0.6014 1.6247 0.5222
H 1.9403 -2.2405 -3.1225
H 1.0330 0.1242 -3.2688
C -2.5064 3.7284 2.9233
H -1.8381 -0.7992 2.5351
C -1.9411 2.5788 2.2779
O 2.5207 0.8896 -2.0440
H 1.9425 0.8209 -1.2760
H 0.0066 1.7450 -0.3614

Rotational constants (GHz): 0.967, 0.247, 0.198